Bond strengths of C#CC=NOC(C)=O, calculated (isolated molecules, 298.15 K, machine-learned potential, ±1.9 kJ/mol):

bond: radicals formed; bond dissociation enthalpy (kJ/mol)
- C-H: [C]#CC=NOC(C)=O + hydrogen atom ([H]); 560
- C-C: [C]#C + [CH]=NOC(C)=O; 542
- C-H: C#C[C]=NOC(C)=O + hydrogen atom ([H]); 418
- C-H: C#CC=NOC([CH2])=O + hydrogen atom ([H]); 412
- C-C: C#CC=NO[C]=O + methyl radical ([CH3]); 388
- C-O: C#CC=N[O] + acetyl radical (C[C]=O); 300
- N-O: C#CC=[N] + CC([O])=O; 218